Conformers (computed, gas phase, atoms numbered as in the SMILES, hydrogens last, machine-learned potential, ±0.004 eV):

NS(=O)(=O)[C@@H]1CCSC[C@H]1Oc1nncnc1[C@@H](CO)C(F)F

| conformer | shape | relative energy (eV) |
| --- | --- | --- |
| 1 | H24-N1-S2-O3 -159°; N1-S2-C5-C6 -150°; C9-C10-O11-C12 -85°; C10-O11-C12-N13 24°; N16-C17-C18-C19 -24°; S2 on C5 equatorial; O11 on C10 equatorial; hydrogen bond O20-H···N16 2.11 Å | 0.000 |
| 2 | H24-N1-S2-O3 -21°; N1-S2-C5-C6 -173°; C9-C10-O11-C12 -155°; C10-O11-C12-N13 -3°; N16-C17-C18-C19 87°; S2 on C5 axial; O11 on C10 axial | 0.050 |
| 3 | H24-N1-S2-O3 8°; N1-S2-C5-C6 -68°; C9-C10-O11-C12 -163°; C10-O11-C12-N13 3°; N16-C17-C18-C19 103°; S2 on C5 axial; O11 on C10 axial | 0.099 |
| 4 | H24-N1-S2-O3 -149°; N1-S2-C5-C6 -173°; C9-C10-O11-C12 -156°; C10-O11-C12-N13 -7°; N16-C17-C18-C19 -32°; S2 on C5 axial; O11 on C10 axial | 0.107 |
| 5 | H24-N1-S2-O3 -125°; N1-S2-C5-C6 -67°; C9-C10-O11-C12 -82°; C10-O11-C12-N13 3°; N16-C17-C18-C19 -8°; hydrogen bond O20-H···N16 2.26 Å | 0.159 |

NS(=O)(=O)[C@@H]1CCSC[C@H]1Oc1nncnc1[C@H](CO)C(F)F

| conformer | shape | relative energy (eV) |
| --- | --- | --- |
| 1 | H24-N1-S2-O3 -26°; N1-S2-C5-C6 69°; C9-C10-O11-C12 -133°; C10-O11-C12-N13 -1°; N16-C17-C18-C19 28°; S2 on C5 equatorial; O11 on C10 equatorial; hydrogen bond N1-H···N13 2.16 Å | 0.000 |
| 2 | H24-N1-S2-O3 -7°; N1-S2-C5-C6 -170°; C9-C10-O11-C12 -80°; C10-O11-C12-N13 -10°; N16-C17-C18-C19 81°; S2 on C5 axial; O11 on C10 axial | 0.020 |
| 3 | H24-N1-S2-O3 -20°; N1-S2-C5-C6 -173°; C9-C10-O11-C12 -159°; C10-O11-C12-N13 2°; N16-C17-C18-C19 57°; S2 on C5 axial; O11 on C10 axial | 0.140 |
| 4 | H24-N1-S2-O3 9°; N1-S2-C5-C6 -65°; C9-C10-O11-C12 -92°; C10-O11-C12-N13 19°; N16-C17-C18-C19 101° | 0.270 |
| 5 | H24-N1-S2-O3 5°; N1-S2-C5-C6 -67°; C9-C10-O11-C12 -161°; C10-O11-C12-N13 4°; N16-C17-C18-C19 46°; S2 on C5 axial; O11 on C10 axial | 0.287 |

NS(=O)(=O)[C@@H]1CCSCC[C@@H](C(=O)c2cccc3ncccc23)C1

| conformer | shape | relative energy (eV) |
| --- | --- | --- |
| 1 | H25-N1-S2-O3 122°; N1-S2-C5-C6 63°; C10-C11-C12-O13 116°; C11-C12-C14-C15 -31° | 0.000 |
| 2 | H25-N1-S2-O3 -133°; N1-S2-C5-C6 67°; C10-C11-C12-O13 113°; C11-C12-C14-C15 -42° | 0.056 |
| 3 | H25-N1-S2-O3 -124°; N1-S2-C5-C6 -62°; C10-C11-C12-O13 17°; C11-C12-C14-C15 44° | 0.057 |
| 4 | H25-N1-S2-O3 122°; N1-S2-C5-C6 -169°; C10-C11-C12-O13 11°; C11-C12-C14-C15 46° | 0.086 |
| 5 | H25-N1-S2-O3 120°; N1-S2-C5-C6 -171°; C10-C11-C12-O13 -2°; C11-C12-C14-C15 51° | 0.127 |

NS(=O)(=O)[C@@H]1CCSCCS1

| conformer | shape | relative energy (eV) |
| --- | --- | --- |
| 1 | H12-N1-S2-O3 -113°; N1-S2-C5-C6 -169° | 0.000 |
| 2 | H12-N1-S2-O3 -174°; N1-S2-C5-C6 -173° | 0.006 |
| 3 | H12-N1-S2-O3 -139°; N1-S2-C5-C6 77° | 0.024 |
| 4 | H12-N1-S2-O3 -5°; N1-S2-C5-C6 -53° | 0.078 |
| 5 | H12-N1-S2-O3 -15°; N1-S2-C5-C6 72° | 0.120 |

NS(=O)(=O)[C@@H]1CCc2cc(S(=O)(=O)[C@@H](Br)/C=N/O)ccc2N1

| conformer | shape | relative energy (eV) |
| --- | --- | --- |
| 1 | H23-N1-S2-O3 -133°; N1-S2-C5-C6 -178°; C9-C10-S11-O12 161°; C10-S11-C14-Br15 175°; S11-C14-C16-N17 120° | 0.000 |
| 2 | H23-N1-S2-O3 1°; N1-S2-C5-C6 -178°; C9-C10-S11-O12 -24°; C10-S11-C14-Br15 -66°; S11-C14-C16-N17 116° | 0.008 |
| 3 | H23-N1-S2-O3 131°; N1-S2-C5-C6 -64°; C9-C10-S11-O12 39°; C10-S11-C14-Br15 -177°; S11-C14-C16-N17 112° | 0.023 |
| 4 | H23-N1-S2-O3 -7°; N1-S2-C5-C6 54°; C9-C10-S11-O12 157°; C10-S11-C14-Br15 -65°; S11-C14-C16-N17 115° | 0.026 |
| 5 | H23-N1-S2-O3 131°; N1-S2-C5-C6 -66°; C9-C10-S11-O12 -28°; C10-S11-C14-Br15 57°; S11-C14-C16-N17 122° | 0.042 |

NS(=O)(=O)[C@@H]1CCc2cc(S(=O)(=O)[C@@H](Br)/C=N\O)ccc2N1

| conformer | shape | relative energy (eV) |
| --- | --- | --- |
| 1 | H23-N1-S2-O3 -135°; N1-S2-C5-C6 -176°; C9-C10-S11-O12 38°; C10-S11-C14-Br15 -178°; S11-C14-C16-N17 102°; hydrogen bond O18-H···O3 2.03 Å | 0.000 |
| 2 | H23-N1-S2-O3 -3°; N1-S2-C5-C6 -62°; C9-C10-S11-O12 37°; C10-S11-C14-Br15 -179°; S11-C14-C16-N17 102°; hydrogen bond O18-H···O4 2.08 Å | 0.036 |
| 3 | H23-N1-S2-O3 128°; N1-S2-C5-C6 69°; C9-C10-S11-O12 -156°; C10-S11-C14-Br15 175°; S11-C14-C16-N17 108° | 0.137 |
| 4 | H23-N1-S2-O3 -129°; N1-S2-C5-C6 -65°; C9-C10-S11-O12 22°; C10-S11-C14-Br15 -66°; S11-C14-C16-N17 112° | 0.165 |
| 5 | H23-N1-S2-O3 -3°; N1-S2-C5-C6 -66°; C9-C10-S11-O12 -164°; C10-S11-C14-Br15 58°; S11-C14-C16-N17 129° | 0.171 |